**Calculated conformers of Cc1ccc(/N=N\[C@@H]2CCCC[C@@H]2CB(O)O)cc1CO (gas phase, atoms numbered as in the SMILES, hydrogens last, from a machine-learned potential, ±0.4 kJ/mol)**

conformer: shape, energy above the lowest (kJ/mol)
1: C4-C5-N6-N7 75°; N6-N7-C8-C9 -116°; C12-C13-C14-B15 68°; C13-C14-B15-O16 -152°; C14-B15-O16-H39 3°; N7 on C8 axial; C14 on C13 equatorial, 0.00
2: C4-C5-N6-N7 97°; N6-N7-C8-C9 -101°; C12-C13-C14-B15 -59°; C13-C14-B15-O16 -118°; C14-B15-O16-H39 -180°; N7 on C8 axial; C14 on C13 equatorial, 0.66
3: C4-C5-N6-N7 -96°; N6-N7-C8-C9 -107°; C12-C13-C14-B15 67°; C13-C14-B15-O16 -159°; C14-B15-O16-H39 2°; N7 on C8 equatorial; C14 on C13 axial, 16.46